## Calculated reaction thermochemistry (isolated molecules, 298.15 K, ±0.7 kcal/mol)

reaction: type; ΔH (kcal/mol)
- COCNC(=O)CN[N+](=O)[O-] + ClCl -> COC(Cl)NC(=O)CN[N+](=O)[O-] + Cl: chlorination of a saturated carbon; -30.0
- COCNC(=O)CN[N+](=O)[O-] + C -> CN[N+](=O)[O-] + COCNC(C)=O: exchange of groups with methane; 4.0
- COCNC(=O)CN[N+](=O)[O-] + ClCl -> COCNC(=O)C(Cl)N[N+](=O)[O-] + Cl: chlorination of a saturated carbon; -26.6
- COCNC(=O)CN[N+](=O)[O-] + C -> CCN[N+](=O)[O-] + COCNC=O: exchange of groups with methane; 9.8